Conformers of [N-]=[N+]=NCc1ccc(C(F)(F)F)cc1 (computed, gas phase, atoms numbered as in the SMILES, hydrogens last, machine-learned potential, ±0.4 kJ/mol)

conformer	shape	ΔE (kJ/mol)
1	N2-N3-C4-C5 57°; N3-C4-C5-C6 70°; C7-C8-C9-F10 33°	0.0
2	N2-N3-C4-C5 -180°; N3-C4-C5-C6 91°; C7-C8-C9-F10 29°	5.4